Conformers, computed (gas phase, atoms numbered as in the SMILES, hydrogens last, ±0.1 kcal/mol)

C[Si](C)(C)/C(=N/O)c1nnno1

{"conformer": "1", "shape": "C1-Si2-C5-N6 0°; C5-N6-O7-H22 180°; Si2-C5-C8-N9 0°", "relative_energy_kcal_per_mol": 0.00}
{"conformer": "2", "shape": "C1-Si2-C5-N6 -119°; C5-N6-O7-H22 0°; Si2-C5-C8-N9 180°; hydrogen bond O7-H···N9 1.79 Å", "relative_energy_kcal_per_mol": 0.02}
{"conformer": "3", "shape": "C1-Si2-C5-N6 -128°; C5-N6-O7-H22 179°; Si2-C5-C8-N9 -157°", "relative_energy_kcal_per_mol": 2.20}
{"conformer": "4", "shape": "C1-Si2-C5-N6 -120°; C5-N6-O7-H22 -180°; Si2-C5-C8-N9 180°", "relative_energy_kcal_per_mol": 2.21}

C[Si](C)(C)/C(=N\O)c1nnno1

{"conformer": "1", "shape": "C1-Si2-C5-N6 0°; C5-N6-O7-H22 -180°; Si2-C5-C8-N9 0°", "relative_energy_kcal_per_mol": 0.00}
{"conformer": "2", "shape": "C1-Si2-C5-N6 -180°; C5-N6-O7-H22 -180°; Si2-C5-C8-N9 180°", "relative_energy_kcal_per_mol": 2.39}

CP(C)[C@H](O)/C=C/[S@](C)=O

{"conformer": "1", "shape": "C1-P2-C4-O5 82°; P2-C4-O5-H18 44°; P2-C4-C6-C7 115°; C6-C7-S8-C9 120°", "relative_energy_kcal_per_mol": 0.00}
{"conformer": "2", "shape": "C1-P2-C4-O5 -75°; P2-C4-O5-H18 -47°; P2-C4-C6-C7 118°; C6-C7-S8-C9 119°", "relative_energy_kcal_per_mol": 0.71}
{"conformer": "3", "shape": "C1-P2-C4-O5 76°; P2-C4-O5-H18 45°; P2-C4-C6-C7 107°; C6-C7-S8-C9 -129°", "relative_energy_kcal_per_mol": 2.09}
{"conformer": "4", "shape": "C1-P2-C4-O5 -172°; P2-C4-O5-H18 -56°; P2-C4-C6-C7 -110°; C6-C7-S8-C9 119°", "relative_energy_kcal_per_mol": 2.15}

CP(C)[C@H](O)/C=C/[S@@](C)=O

{"conformer": "1", "shape": "C1-P2-C4-O5 79°; P2-C4-O5-H18 45°; P2-C4-C6-C7 113°; C6-C7-S8-C9 -116°", "relative_energy_kcal_per_mol": 0.00}
{"conformer": "2", "shape": "C1-P2-C4-O5 -50°; P2-C4-O5-H18 62°; P2-C4-C6-C7 120°; C6-C7-S8-C9 -118°", "relative_energy_kcal_per_mol": 0.63}
{"conformer": "3", "shape": "C1-P2-C4-O5 82°; P2-C4-O5-H18 44°; P2-C4-C6-C7 -99°; C6-C7-S8-C9 -120°", "relative_energy_kcal_per_mol": 1.61}
{"conformer": "4", "shape": "C1-P2-C4-O5 -48°; P2-C4-O5-H18 -174°; P2-C4-C6-C7 -106°; C6-C7-S8-C9 -116°", "relative_energy_kcal_per_mol": 1.75}
{"conformer": "5", "shape": "C1-P2-C4-O5 -46°; P2-C4-O5-H18 -175°; P2-C4-C6-C7 -99°; C6-C7-S8-C9 -115°", "relative_energy_kcal_per_mol": 1.75}

CP(C)[C@H](O)/C=C\[S@](C)=O

{"conformer": "1", "shape": "C1-P2-C4-O5 -69°; P2-C4-O5-H18 -64°; P2-C4-C6-C7 100°; C6-C7-S8-C9 88°; hydrogen bond O5-H···O10 1.71 Å", "relative_energy_kcal_per_mol": 0.00}
{"conformer": "2", "shape": "C1-P2-C4-O5 -178°; P2-C4-O5-H18 -71°; P2-C4-C6-C7 106°; C6-C7-S8-C9 84°; hydrogen bond O5-H···O10 1.73 Å", "relative_energy_kcal_per_mol": 0.23}
{"conformer": "3", "shape": "C1-P2-C4-O5 51°; P2-C4-O5-H18 -180°; P2-C4-C6-C7 128°; C6-C7-S8-C9 159°; hydrogen bond O5-H···O10 1.81 Å", "relative_energy_kcal_per_mol": 0.33}
{"conformer": "4", "shape": "C1-P2-C4-O5 49°; P2-C4-O5-H18 173°; P2-C4-C6-C7 126°; C6-C7-S8-C9 -93°", "relative_energy_kcal_per_mol": 2.69}
{"conformer": "5", "shape": "C1-P2-C4-O5 -168°; P2-C4-O5-H18 166°; P2-C4-C6-C7 -161°; C6-C7-S8-C9 92°; hydrogen bond O5-H···O10 1.93 Å", "relative_energy_kcal_per_mol": 2.78}

CP(C)[C@H](O)/C=C\[S@@](C)=O

{"conformer": "1", "shape": "C1-P2-C4-O5 51°; P2-C4-O5-H18 -178°; P2-C4-C6-C7 137°; C6-C7-S8-C9 -84°; hydrogen bond O5-H···O10 1.71 Å", "relative_energy_kcal_per_mol": 0.00}
{"conformer": "2", "shape": "C1-P2-C4-O5 51°; P2-C4-O5-H18 -71°; P2-C4-C6-C7 117°; C6-C7-S8-C9 -153°; hydrogen bond O5-H···O10 1.79 Å", "relative_energy_kcal_per_mol": 0.21}
{"conformer": "3", "shape": "C1-P2-C4-O5 -163°; P2-C4-O5-H18 -172°; P2-C4-C6-C7 129°; C6-C7-S8-C9 -82°; hydrogen bond O5-H···O10 1.70 Å", "relative_energy_kcal_per_mol": 1.50}
{"conformer": "4", "shape": "C1-P2-C4-O5 46°; P2-C4-O5-H18 167°; P2-C4-C6-C7 -152°; C6-C7-S8-C9 -154°; hydrogen bond O5-H···O10 1.92 Å", "relative_energy_kcal_per_mol": 2.06}
{"conformer": "5", "shape": "C1-P2-C4-O5 -69°; P2-C4-O5-H18 168°; P2-C4-C6-C7 -156°; C6-C7-S8-C9 -150°; hydrogen bond O5-H···O10 1.95 Å", "relative_energy_kcal_per_mol": 2.67}